Calculated vibrations of C[C@@H]1CCO[C@H](N(N)C#N)CC1, C8H15N3O (isolated molecules, harmonic)

Frequencies (harmonic, cm-1): 54, 65, 124, 139, 157, 182, 238, 262, 291, 309, 319, 344, 385, 432, 448, 497, 548, 571, 601, 672, 760, 815, 852, 887, 903, 931, 965, 986, 1016, 1030, 1060, 1100, 1124, 1139, 1160, 1187, 1192, 1232, 1242, 1283, 1297, 1310, 1334, 1346, 1348, 1360, 1398, 1404, 1409, 1414, 1427, 1435, 1477, 1489, 1504, 1506, 1508, 1512, 1666, 2267, 2998, 3003, 3020, 3028, 3037, 3047, 3057, 3067, 3078, 3099, 3101, 3103, 3113, 3470, 3582
Zero-point energy: 148.3 kcal/mol
Entropy at 298.15 K (vibrations below 60 cm^-1 counted as 60): 451.1 J/(mol K)
Rotational constants (GHz): 1.878, 0.564, 0.491